Isomers (calculated, gas phase, 298.15 K, machine-learned potential, ±1.1 kJ/mol)

C7H11NO4S

| isomer | relative enthalpy (kJ/mol) |
| --- | --- |
| CC(=O)N[C@@H](O)/C=C/C(=O)[S@@](C)=O | 0 |
| CC(=O)N[C@@H](O)/C=C/C(=O)[S@](C)=O | 0 |
| CC(=O)N[C@@H](O)/C=C\C(=O)[S@@](C)=O | 5 |
| CC(=O)N[C@@H](O)/C=C\C(=O)[S@](C)=O | 5 |

C14H19N3O3S2

| isomer | relative enthalpy (kJ/mol) |
| --- | --- |
| COC(=O)c1cc(NC(=O)N[C@@H]2CC[C@@H]3CS[C@@H](C)[C@@H]32)ns1 | 0 |
| COC(=O)c1cc(NC(=O)N[C@@H]2CC[C@@H]3CS[C@H](C)[C@H]32)ns1 | 12 |
| COC(=O)c1cc(NC(=O)N[C@@H]2CC[C@H]3CS[C@@H](C)[C@H]32)ns1 | 14 |
| COC(=O)c1cc(NC(=O)N[C@@H]2CC[C@H]3CS[C@@H](C)[C@@H]32)ns1 | 16 |

C13H16N2O3

| isomer | relative enthalpy (kJ/mol) |
| --- | --- |
| C=CO[C@@H](/C=C/N(C)C)c1ccc([N+](=O)[O-])cc1 | 0 |
| C=CO[C@@H](/C=C\N(C)C)c1ccc([N+](=O)[O-])cc1 | 19 |

C7H9BO3

| isomer | relative enthalpy (kJ/mol) |
| --- | --- |
| O=C/C=C/C=C/C=C/B(O)O | 0 |
| O=C/C=C/C=C/C=C\B(O)O | 5 |
| O=C/C=C/C=C\C=C\B(O)O | 7 |
| O=C/C=C/C=C\C=C/B(O)O | 14 |